**Computed reaction thermochemistry (gas phase, 298.15 K, from a machine-learned potential, ±0.9 kcal/mol)**

reaction: heat of reaction (kcal/mol) | ΔG (kcal/mol)
ONc1c[nH]c(Oc2cncnc2)c1 + ClCl = ONc1cc(Oc2cncnc2)[nH]c1Cl + Cl: -26.2 | -25.8
ONc1c[nH]c(Oc2cncnc2)c1 + ClCl = ONc1c[nH]c(Oc2cncnc2Cl)c1 + Cl: -29.4 | -28.6
ONc1c[nH]c(Oc2cncnc2)c1 + O[N+](=O)[O-] = O=[N+]([O-])c1c(NO)c[nH]c1Oc1cncnc1 + O: -30.1 | -27.9
ONc1c[nH]c(Oc2cncnc2)c1 + O[N+](=O)[O-] = O=[N+]([O-])c1ncncc1Oc1cc(NO)c[nH]1 + O: -23.4 | -22.0